Calculated geometry and vibrations (gas phase, Å, at the energy minimum):

**CC(C)CC(=O)NCC(F)(F)F, C7H12F3NO**

Vibrational wavenumbers, cm⁻¹: 24, 42, 52, 58, 95, 156, 234, 254, 256, 266, 288, 358, 372, 380, 419, 452, 482, 537, 562, 639, 677, 742, 848, 851, 896, 898, 937, 975, 985, 1018, 1092, 1147, 1164, 1195, 1201, 1211, 1227, 1275, 1301, 1327, 1338, 1377, 1390, 1410, 1425, 1429, 1477, 1480, 1494, 1502, 1512, 1517, 1556, 1759, 3024, 3027, 3031, 3058, 3082, 3090, 3097, 3105, 3113, 3117, 3152, 3663
Zero-point energy: 5.277 eV
Entropy at 298.15 K (vibrations below 60 cm^-1 counted as 60): 478.8 J/(mol K)
Rotational constants (GHz): 1.870, 0.439, 0.410

24
CC(C)CC(=O)NCC(F)(F)F C7H12F3NO
O 0.9160 1.8335 0.1613
H 1.6997 -2.2006 -1.1544
C 0.0790 1.0292 0.5234
H 0.8208 0.1876 2.3073
H -2.5660 2.7264 -0.2495
C -1.6977 2.2150 -0.6616
H 2.3345 -0.3966 0.4519
H 0.6629 -0.7885 -1.3400
C 0.9472 -1.5893 -0.6574
N -1.2436 1.1607 0.1984
H 2.3263 -1.7864 2.5173
C 0.4275 -0.1797 1.3582
C -2.0822 1.6886 -2.0244
H -1.8867 0.4429 0.4764
F -3.0636 0.7762 -1.9291
H 0.0700 -2.2173 -0.4842
H 1.0847 -2.8288 1.8185
H 2.6951 -2.7775 1.1048
H -0.8799 2.9211 -0.7832
F -1.0605 1.1029 -2.6471
H -0.4600 -0.7805 1.5744
C 1.9242 -2.1723 1.5806
C 1.4806 -1.0434 0.6612
F -2.5286 2.6768 -2.8026

**C(=N\CC1CCC1)/C1CCC1, C10H17N**

Vibrational wavenumbers, cm⁻¹: 32, 40, 73, 99, 134, 176, 192, 232, 352, 400, 419, 437, 574, 636, 690, 768, 777, 793, 804, 902, 905, 919, 939, 940, 948, 955, 972, 981, 989, 1012, 1070, 1086, 1124, 1134, 1146, 1181, 1203, 1206, 1229, 1238, 1256, 1257, 1259, 1260, 1270, 1274, 1278, 1281, 1299, 1344, 1376, 1389, 1409, 1482, 1485, 1489, 1492, 1498, 1518, 1519, 1719, 2955, 2977, 3046, 3048, 3052, 3059, 3060, 3067, 3068, 3072, 3080, 3113, 3116, 3117, 3128, 3131, 3143
Zero-point energy: 6.887 eV
Entropy at 298.15 K (vibrations below 60 cm^-1 counted as 60): 442.2 J/(mol K)
Rotational constants (GHz): 2.592, 0.470, 0.435

28
C(=N\CC1CCC1)/C1CCC1 C10H17N
C 1.7491 -0.6551 -0.3257
H -3.6048 -1.2183 -0.0458
H -2.5371 0.1748 0.2367
C 2.9551 1.2817 -1.6246
H 0.0967 2.1342 -0.7529
H 2.1436 1.3215 0.4026
H -1.0345 -0.2576 2.4891
H -1.4624 -1.8245 3.2006
C -1.6759 -1.1309 2.3912
H -3.8287 -1.5389 2.4241
N 0.6501 -0.8742 0.5967
C 1.9664 2.4020 -2.0170
H -0.4202 -1.7974 -0.9055
C -1.6073 -1.6719 0.9516
H 1.8504 2.6306 -3.0736
C 1.9423 0.8286 -0.5493
H -3.5048 0.2001 2.5366
H 3.9533 1.5665 -1.2996
H 2.6535 -1.0826 0.1122
H 2.1797 3.3226 -1.4763
H 0.3448 0.9285 -2.0310
H -1.8877 -2.7271 0.9128
C -0.3815 -1.4528 0.1377
C -2.8498 -0.7985 0.6147
C 0.8467 1.5930 -1.3251
H 1.5731 -1.1465 -1.2939
C -3.1474 -0.7422 2.1289
H 3.0373 0.5345 -2.4152

**C1CC(N[C@H]2NCC[C@@H]3CN[C@H]4NCCC[C@H]4CC[C@@H]32)C1, C17H32N4**

Vibrational wavenumbers, cm⁻¹: 30, 36, 59, 71, 105, 127, 131, 158, 182, 204, 214, 234, 273, 276, 304, 326, 334, 347, 357, 384, 398, 424, 449, 456, 493, 507, 535, 540, 582, 586, 615, 633, 654, 710, 760, 788, 792, 798, 814, 840, 855, 867, 870, 892, 896, 904, 907, 933, 947, 950, 952, 965, 988, 996, 1005, 1014, 1034, 1057, 1060, 1068, 1076, 1094, 1096, 1113, 1120, 1134, 1155, 1158, 1164, 1179, 1184, 1194, 1196, 1201, 1212, 1217, 1241, 1249, 1251, 1261, 1263, 1264, 1269, 1276, 1286, 1302, 1306, 1316, 1322, 1326, 1340, 1360, 1362, 1363, 1371, 1374, 1378, 1384, 1390, 1391, 1400, 1402, 1404, 1417, 1421, 1437, 1475, 1479, 1484, 1488, 1489, 1490, 1493, 1495, 1502, 1504, 1510, 1511, 1514, 1518, 1524, 2902, 2926, 2928, 2948, 2982, 3010, 3017, 3022, 3024, 3034, 3036, 3041, 3044, 3047, 3062, 3067, 3070, 3070, 3077, 3080, 3081, 3086, 3090, 3094, 3094, 3113, 3118, 3133, 3482, 3512, 3540, 3565
Zero-point energy: 13.395 eV
Entropy at 298.15 K (vibrations below 60 cm^-1 counted as 60): 581.0 J/(mol K)
Rotational constants (GHz): 0.584, 0.167, 0.147

53
C1CC(N[C@H]2NCC[C@@H]3CN[C@H]4NCCC[C@H]4CC[C@@H]32)C1 C17H32N4
C 3.5053 -0.0024 3.3252
C 1.1955 -0.3349 4.1742
C -3.0772 -0.0869 -2.6146
H -0.9252 -0.7374 0.7479
H -5.1509 0.6986 -3.0677
C 0.9915 1.1087 -3.0204
C 1.8825 -1.1231 1.9139
H -2.7439 0.2589 -3.5914
H -4.6776 -1.5272 -4.1512
H -0.4425 2.0401 -0.3473
H -0.7339 0.9382 2.9491
C 1.7429 1.5864 -1.7807
N 1.5002 -1.4635 0.5451
H 1.8472 -2.3854 0.3299
H 1.5415 -1.0890 -1.4612
H 4.3689 0.6608 3.2839
C -3.1388 -1.6397 -2.6005
C -0.0326 0.6162 2.1758
C -0.9142 0.4545 -1.6645
C 1.2943 0.8399 -0.5186
C -4.6101 -0.0699 -2.5205
H 2.1630 -2.0780 2.3910
H -1.8262 0.7488 1.0162
H -5.3310 -2.2149 -2.6546
H 3.8353 -0.9552 3.7702
N -2.3530 0.6422 -1.5984
H 1.7498 1.3331 0.3394
H -4.9223 -0.0513 -1.4746
H -2.6879 0.3459 -0.6914
N -0.4569 1.1450 -2.8663
C 0.7059 -0.5955 2.7456
H 1.2572 1.7179 -3.8843
C 2.4101 0.5857 4.1961
H 0.6567 1.4501 2.0343
H -0.7737 2.1066 -2.7876
N 3.0027 -0.1874 1.9662
H 2.9587 -0.4565 -0.6526
H 3.7484 -0.5427 1.3808
H -2.4439 -2.1965 -3.2256
H -3.0816 -2.0093 -1.5745
H -0.0162 -1.4175 2.7776
H 1.2757 0.0827 -3.2656
H 0.3829 0.0787 4.7739
C 1.8700 -0.5762 -0.5564
H 1.4762 -1.2881 4.6337
H 2.7764 0.7091 5.2162
H -0.6535 -0.6095 -1.7943
H 2.8210 1.4731 -1.9247
C -0.8225 0.3405 0.8834
C -0.2328 0.9626 -0.3876
H 2.1470 1.5752 3.8188
C -4.6069 -1.5156 -3.0650
H 1.5484 2.6541 -1.6458

**Cc1ccc2c(N(C)C)c[nH]c2c1, C11H14N2**

Vibrational wavenumbers, cm⁻¹: 62, 72, 93, 151, 170, 220, 244, 255, 287, 304, 318, 335, 393, 431, 463, 478, 542, 585, 607, 644, 659, 759, 771, 773, 813, 816, 860, 945, 957, 965, 1024, 1062, 1074, 1087, 1107, 1124, 1158, 1179, 1185, 1223, 1246, 1275, 1310, 1337, 1367, 1380, 1416, 1440, 1443, 1470, 1490, 1492, 1493, 1503, 1504, 1509, 1522, 1548, 1604, 1626, 1676, 2944, 2963, 3036, 3079, 3085, 3100, 3122, 3128, 3147, 3170, 3172, 3195, 3270, 3701
Zero-point energy: 6.259 eV
Entropy at 298.15 K (vibrations below 60 cm^-1 counted as 60): 454.2 J/(mol K)
Rotational constants (GHz): 1.896, 0.507, 0.414

27
Cc1ccc2c(N(C)C)c[nH]c2c1 C11H14N2
H 4.1989 -0.7529 1.5664
C 3.1584 -1.0644 1.6352
H 3.9358 -0.1492 -0.7232
C -1.2594 -0.4108 0.4296
N -1.0056 -1.4261 1.3124
N 2.3811 -0.3337 0.6565
H -4.5947 1.1108 -1.1825
H 3.1158 -2.1531 1.4785
C 2.9179 -0.5345 -0.6834
C -3.7405 1.7243 -1.4627
H -3.9092 2.7316 -1.0803
C -2.4779 0.0748 -0.0517
C -2.4603 1.1510 -0.9220
H -3.4161 -0.3741 0.2497
C 0.3624 -1.5373 1.4996
H -1.2346 2.5809 -1.9614
C -0.0217 1.2468 -0.8217
H 2.7916 -0.8402 2.6352
H 0.7638 -2.2733 2.1724
H -3.7114 1.7888 -2.5502
C -0.0234 0.1470 0.0482
H 0.9059 1.7224 -1.1089
H 2.3146 -0.0020 -1.4127
H 2.9325 -1.5981 -0.9599
H -1.6982 -1.9671 1.7909
C 1.0011 -0.5919 0.7384
C -1.2268 1.7301 -1.2923